## Conformers of N[C@@]1(S(N)(=O)=O)CCCS1 (computed, gas phase, atoms numbered as in the SMILES, hydrogens last, machine-learned potential, ±0.4 kJ/mol)

conformer  shape                                                   energy above the lowest (kJ/mol)
1          H11-N1-C2-S3 -45°; N1-C2-S3-N4 -69°; C2-S3-N4-H13 130°  0.00
2          H11-N1-C2-S3 67°; N1-C2-S3-N4 180°; C2-S3-N4-H13 97°    0.96
3          H11-N1-C2-S3 67°; N1-C2-S3-N4 -68°; C2-S3-N4-H13 133°   1.71
4          H11-N1-C2-S3 82°; N1-C2-S3-N4 -71°; C2-S3-N4-H13 68°    4.57
5          H11-N1-C2-S3 67°; N1-C2-S3-N4 56°; C2-S3-N4-H13 116°    6.07